Calculated conformers (gas phase, atoms numbered as in the SMILES, hydrogens last, ±0.4 kJ/mol):

FC(F)[C@@]1(F)c2nncnc2CC[C@@H]1/N=C\[C@H]1CCCSC1

conformer  shape                                                                               relative energy (kJ/mol)
1          F1-C2-C4-F5 63°; C13-C14-N15-C16 121°; N15-C16-C17-C18 152°; C16 on C17 equatorial  0.00
2          F1-C2-C4-F5 60°; C13-C14-N15-C16 119°; N15-C16-C17-C18 115°; C16 on C17 equatorial  0.85
3          F1-C2-C4-F5 -54°; C13-C14-N15-C16 123°; N15-C16-C17-C18 90°; C16 on C17 equatorial  9.27
4          F1-C2-C4-F5 -174°; C13-C14-N15-C16 128°; N15-C16-C17-C18 91°                        14.08
5          F1-C2-C4-F5 -177°; C13-C14-N15-C16 105°; N15-C16-C17-C18 94°                        20.74

FC(F)[C@@]1(F)c2nncnc2CC[C@H]1/N=C/[C@@H]1CCCSC1

conformer  shape                                                                                  relative energy (kJ/mol)
1          F1-C2-C4-F5 176°; C13-C14-N15-C16 -140°; N15-C16-C17-C18 -136°; C16 on C17 equatorial  0.00
2          F1-C2-C4-F5 -172°; C13-C14-N15-C16 -124°; N15-C16-C17-C18 5°                           1.11
3          F1-C2-C4-F5 -171°; C13-C14-N15-C16 -124°; N15-C16-C17-C18 -114°                        1.25
4          F1-C2-C4-F5 -39°; C13-C14-N15-C16 -111°; N15-C16-C17-C18 -104°                         11.10

C=C[C@@H](C)O[C@@]12CCO[C@@]1(C(C)=O)NC[C@@H](NN)[C@@H]2O

conformer  shape                                                                                                                            relative energy (kJ/mol)
1          C1-C2-C3-C4 118°; C2-C3-O5-C6 74°; C3-O5-C6-C7 48°; O9-C10-C11-C12 65°; C15-C16-N17-N18 -158°; hydrogen bond O20-H···O13 1.78 Å  0.00
2          C1-C2-C3-C4 104°; C2-C3-O5-C6 90°; C3-O5-C6-C7 -52°; O9-C10-C11-C12 57°; C15-C16-N17-N18 -77°; hydrogen bond O20-H···O13 1.87 Å  3.44
3          C1-C2-C3-C4 109°; C2-C3-O5-C6 81°; C3-O5-C6-C7 -62°; O9-C10-C11-C12 62°; C15-C16-N17-N18 66°; hydrogen bond O20-H···O13 1.85 Å   6.51
4          C1-C2-C3-C4 115°; C2-C3-O5-C6 118°; C3-O5-C6-C7 69°; O9-C10-C11-C12 52°; C15-C16-N17-N18 -62°; hydrogen bond O20-H···O13 1.86 Å  10.51
5          C1-C2-C3-C4 115°; C2-C3-O5-C6 116°; C3-O5-C6-C7 69°; O9-C10-C11-C12 -50°; C15-C16-N17-N18 -64°                                   16.20

C=C[C@@H](C)O[C@@]12CCO[C@@]1(C(C)=O)NC[C@@H](NN)[C@H]2O

conformer  shape                                                                                                                                                                                                                relative energy (kJ/mol)
1          C1-C2-C3-C4 100°; C2-C3-O5-C6 88°; C3-O5-C6-C7 -42°; O9-C10-C11-C12 70°; C15-C16-N17-N18 167°; O5 on C6 axial; C7 on C6 equatorial; O9 on C10 equatorial; C11 on C10 axial; N17 on C16 axial; O20 on C19 equatorial  0.00
2          C1-C2-C3-C4 3°; C2-C3-O5-C6 122°; C3-O5-C6-C7 -31°; O9-C10-C11-C12 69°; C15-C16-N17-N18 166°; O5 on C6 axial; C7 on C6 equatorial; O9 on C10 equatorial; C11 on C10 axial; N17 on C16 axial; O20 on C19 equatorial   2.05
3          C1-C2-C3-C4 105°; C2-C3-O5-C6 90°; C3-O5-C6-C7 -56°; O9-C10-C11-C12 77°; C15-C16-N17-N18 -82°; hydrogen bond O20-H···O5 2.02 Å                                                                                       8.40
4          C1-C2-C3-C4 105°; C2-C3-O5-C6 90°; C3-O5-C6-C7 -55°; O9-C10-C11-C12 76°; C15-C16-N17-N18 59°; hydrogen bond O20-H···O5 1.95 Å                                                                                        10.01
5          C1-C2-C3-C4 105°; C2-C3-O5-C6 93°; C3-O5-C6-C7 -52°; O9-C10-C11-C12 78°; C15-C16-N17-N18 -54°; hydrogen bond O20-H···O5 1.88 Å                                                                                       16.67

Oc1cocc1Br

conformer  shape              relative energy (kJ/mol)
1          H8-O1-C2-C3 -180°  0.00
2          H8-O1-C2-C3 2°     8.14

CC/C=C/CCC(C)=O

conformer  shape                                                                      relative energy (kJ/mol)
1          C1-C2-C3-C4 117°; C3-C4-C5-C6 113°; C4-C5-C6-C7 67°; C5-C6-C7-C8 -169°     0.00
2          C1-C2-C3-C4 -120°; C3-C4-C5-C6 113°; C4-C5-C6-C7 67°; C5-C6-C7-C8 -168°    0.07
3          C1-C2-C3-C4 0°; C3-C4-C5-C6 113°; C4-C5-C6-C7 67°; C5-C6-C7-C8 -169°       0.58
4          C1-C2-C3-C4 118°; C3-C4-C5-C6 116°; C4-C5-C6-C7 178°; C5-C6-C7-C8 178°     0.79
5          C1-C2-C3-C4 118°; C3-C4-C5-C6 -116°; C4-C5-C6-C7 -179°; C5-C6-C7-C8 -178°  0.87